# Reaction enthalpies from bond strengths, computed (gas phase, 298.15 K, bond dissociation enthalpies in kcal/mol, from a machine-learned potential, ±0.5 kcal/mol)

NCNC(=O)CO + CCl → CNC(=O)CO + NCCl: ΔH -0.7 kcal/mol
  broken: N-C in NCNC(=O)CO 93.3, C-Cl in CCl 83.6
  formed: N-C in CNC(=O)CO 95.7, C-Cl in NCCl 81.9

O=C(CB(O)O)NCS + O → O=C(CB(O)O)NO + CS: ΔH 47.0 kcal/mol
  broken: N-C in O=C(CB(O)O)NCS 92.3, O-H in O 118.6
  formed: N-O in O=C(CB(O)O)NO 69.1, C-H in CS 94.8

O=C(CBr)NCCO + OO → OCO + O=C(CBr)NCO: ΔH -58.9 kcal/mol
  broken: C-C in O=C(CBr)NCCO 82.1, O-O in OO 50.1
  formed: C-O in OCO 98.7, C-O in O=C(CBr)NCO 92.4